# Isomers (computed, isolated molecules, 298.15 K, from a machine-learned potential, ±0.011 eV)

## C9H17NO

isomer              ΔH relative to the lowest isomer listed (eV)
COCN(C)/C=C\C1CCC1  0.186
COCN(C)/C=C/C1CCC1  0.000

## C9H13NO3

isomer                             ΔH relative to the lowest isomer listed (eV)
NC(=O)[C@@H]1C(=O)OC[C@@H]1C1CCC1  0.044
NC(=O)[C@@H]1C(=O)OC[C@H]1C1CCC1   0.000

## C13H23N5OS

isomer                                               ΔH relative to the lowest isomer listed (eV)
CN(C)[C@@]1(CCO)C[C@@H]2C[C@@H](CNc3nnsn3)C[C@@H]21  0.000
CN(C)[C@@]1(CCO)C[C@@H]2C[C@H](CNc3nnsn3)C[C@H]21    0.980
CN(C)[C@@]1(CCO)C[C@@H]2C[C@H](CNc3nnsn3)C[C@@H]21   0.174
CN(C)[C@@]1(CCO)C[C@@H]2C[C@@H](CNc3nnsn3)C[C@H]21   1.071

## C6H13NO2S

isomer               ΔH relative to the lowest isomer listed (eV)
CS(=O)(=O)C/C=C/CCN  0.000
CS(=O)(=O)C/C=C\CCN  0.046

## C13H13F3N4O3S

isomer                                                ΔH relative to the lowest isomer listed (eV)
FC(F)(F)O[C@@]12CC[C@@H](Oc3ccnc4onnc34)N[C@@H]1CCS2  0.000
FC(F)(F)O[C@@]12CC[C@@H](Oc3ccnc4onnc34)N[C@H]1CCS2   0.131
FC(F)(F)O[C@@]12CC[C@H](Oc3ccnc4onnc34)N[C@@H]1CCS2   0.059
FC(F)(F)O[C@@]12CC[C@H](Oc3ccnc4onnc34)N[C@H]1CCS2    0.108

## C12H15N3O3S

isomer                                              ΔH relative to the lowest isomer listed (eV)
NC(=O)[C@@H]1CCC[C@@]2(S(=O)(=O)c3cccnn3)C[C@@H]12  0.000
NC(=O)[C@@H]1CCC[C@]2(S(=O)(=O)c3cccnn3)C[C@H]12    0.103
NC(=O)[C@@H]1CCC[C@]2(S(=O)(=O)c3cccnn3)C[C@@H]12   1.522